A relaxed molecule, computed positions (Å). Atoms in no particular order

atom x y z
Br1 1.937 0.319 -2.029
H2 -0.676 1.376 3.087
H3 -0.168 -0.295 3.373
H4 2.519 -0.225 0.749
H5 1.745 -1.259 1.945
H6 -0.390 -1.731 -2.422
H7 0.979 2.787 2.129
H8 -1.140 0.094 1.967
C9 0.312 -0.197 -1.038
C10 -1.505 0.130 -2.839
C11 -0.334 0.463 2.605
C12 -0.676 -0.782 -1.990
H13 1.183 -2.014 -0.320
H14 -0.053 0.752 -0.647
H15 -1.324 1.190 -2.736
C16 0.920 0.701 1.816
H17 -1.755 -0.196 -3.836
H18 -2.812 -1.403 -1.885
C19 1.557 -0.504 1.178
H20 2.337 2.082 1.087
H21 -0.259 -1.485 0.529
C22 -2.137 -0.587 -1.678
H23 -2.386 -0.001 -0.805
C24 0.682 -1.137 0.093
C25 1.440 1.922 1.670

Bonds of each atom but hydrogen, with their lengths:
Br1: C9 1.972
C9: Br1 1.972, C12 1.492, H14 1.089, C24 1.516
C10: C12 1.497, H15 1.080, H17 1.078, C22 1.504
C11: H2 1.088, H3 1.092, H8 1.092, C16 1.501
C12: H6 1.081, C9 1.492, C10 1.497, C22 1.507
C16: C11 1.501, C19 1.505, C25 1.335
C19: H4 1.090, H5 1.093, C16 1.505, C24 1.531
C22: C10 1.504, C12 1.507, H18 1.079, H23 1.081
C24: C9 1.516, H13 1.091, C19 1.531, H21 1.094
C25: H7 1.082, C16 1.335, H20 1.082

Double bond: C16=C25

C9 [C@@H]: H14, Br1, C12 clockwise seen from C24

SMILES: C=C(C)CC[C@@H](Br)C1CC1

Atoms in the order of the SMILES: C25, C16, C11, C19, C24, C9, Br1, C12, C22, C10